## Dissociation curves of CC(N)=O and C1=CCC=C1, H···C (calculated, gas phase, molecules kept rigid in the shapes that they have in contact, zero with the same shapes far apart, ±0.4 kJ/mol)

{"distance_angstrom": 2.12, "energy_kj_per_mol": -12.3}
{"distance_angstrom": 2.32, "energy_kj_per_mol": -20.8}
{"distance_angstrom": 2.52, "energy_kj_per_mol": -22.8}
{"distance_angstrom": 2.72, "energy_kj_per_mol": -21.6}
{"distance_angstrom": 2.92, "energy_kj_per_mol": -19.2}
{"distance_angstrom": 3.22, "energy_kj_per_mol": -15.0}
{"distance_angstrom": 3.52, "energy_kj_per_mol": -11.3}
{"distance_angstrom": 4.02, "energy_kj_per_mol": -6.9}
{"distance_angstrom": 4.52, "energy_kj_per_mol": -4.3}
{"distance_angstrom": 5.52, "energy_kj_per_mol": -1.8}
{"distance_angstrom": 6.52, "energy_kj_per_mol": -0.8}
{"distance_angstrom": 8.52, "energy_kj_per_mol": -0.2}